Tautomers, computed (gas phase, 298.15 K, ±0.3 kcal/mol)

| tautomer A | tautomer B | ΔH (A to B) (kcal/mol) | ΔG (A to B) (kcal/mol) | B at equilibrium (%) |
| --- | --- | --- | --- | --- |
| SC=Cc1cccs1 | S=CCc1cccs1 | 4.7 | 5.0 | <1 |
| Brc1nc[nH]n1 | Brc1ncn[nH]1 | 0.0 | -0.1 | 53 |
| Brc1nnc[nH]1 | Brc1ncn[nH]1 | -6.0 | -6.0 | >99 |
| C=C(C)C=C(N)O | C=C(C)CC(N)=O | -19.7 | -20.3 | >99 |
| C=C(C)CC(=N)O | C=C(C)CC(N)=O | -11.4 | -11.9 | >99 |
| COC(O)=C(O)C(=O)O | COC(=O)C(O)C(=O)O | -13.4 | -12.9 | >99 |
| COC(O)C(=O)C(=O)O | COC(=O)C(O)C(=O)O | -18.3 | -18.1 | >99 |
| COC(=O)C(=O)C(O)O | COC(=O)C(O)C(=O)O | -19.4 | -18.9 | >99 |